# Reaction energies, calculated (gas phase, 298.15 K, machine-learned potential, ±4 kJ/mol)

| reaction | type | reaction enthalpy (kJ/mol) | ΔG (kJ/mol) |
| --- | --- | --- | --- |
| CC(C)c1cccc(NCO)c1 + O[N+](=O)[O-] (nitric acid) -> CC(C)c1cc(NCO)cc([N+](=O)[O-])c1 + O (water) | nitration of the aromatic ring with nitric acid | -132 | -126 |
| CC(C)c1cccc(NCO)c1 + ClCl (chlorine) -> CC(C)c1ccc(Cl)c(NCO)c1 + Cl (hydrogen chloride) | chlorination of the aromatic ring | -129 | -126 |
| CC(C)c1cccc(NCO)c1 + C (methane) -> CCC (propane) + Cc1cccc(NCO)c1 | exchange of groups with methane | 16 | 6 |
| CC(C)c1cccc(NCO)c1 + O[N+](=O)[O-] (nitric acid) -> CC(C)c1cc(NCO)ccc1[N+](=O)[O-] + O (water) | nitration of the aromatic ring with nitric acid | -121 | -114 |
| CC(C)c1cccc(NCO)c1 + ClCl (chlorine) -> CC(C)c1cc(NCO)ccc1Cl + Cl (hydrogen chloride) | chlorination of the aromatic ring | -120 | -118 |
| CC(C)c1cccc(NCO)c1 + ClCl (chlorine) -> CC(C)(Cl)c1cccc(NCO)c1 + Cl (hydrogen chloride) | chlorination of a saturated carbon | -130 | -124 |
| CC(C)c1cccc(NCO)c1 + ClCl (chlorine) -> CC(C)c1cccc(NC(O)Cl)c1 + Cl (hydrogen chloride) | chlorination of a saturated carbon | -138 | -135 |
| CC(C)c1cccc(NCO)c1 -> CC(C)c1cccc(NC=O)c1 + [H][H] (hydrogen) | loss of hydrogen from the alcohol | 17 | -19 |
| CC(C)c1cccc(NCS(C)(=O)=O)c1 + ClCl (chlorine) -> CC(C)c1ccc(Cl)c(NCS(C)(=O)=O)c1 + Cl (hydrogen chloride) | chlorination of the aromatic ring | -124 | -121 |
| CC(C)c1cccc(NCS(C)(=O)=O)c1 + O[N+](=O)[O-] (nitric acid) -> CC(C)c1ccc([N+](=O)[O-])c(NCS(C)(=O)=O)c1 + O (water) | nitration of the aromatic ring with nitric acid | -133 | -126 |
| CC(C)c1cccc(NCS(C)(=O)=O)c1 + C (methane) -> CCC (propane) + Cc1cccc(NCS(C)(=O)=O)c1 | exchange of groups with methane | 16 | 5 |
| CC(C)c1cccc(NCS(C)(=O)=O)c1 + C (methane) -> CC (ethane) + CCc1cccc(NCS(C)(=O)=O)c1 | exchange of groups with methane | 16 | 11 |
| CC(C)c1cccc(NCS(C)(=O)=O)c1 + O[N+](=O)[O-] (nitric acid) -> CC(C)c1cc(NCS(C)(=O)=O)cc([N+](=O)[O-])c1 + O (water) | nitration of the aromatic ring with nitric acid | -128 | -122 |
| CC(C)c1cccc(NCS(C)(=O)=O)c1 + ClCl (chlorine) -> CC(C)c1cccc(NCS(C)(=O)=O)c1Cl + Cl (hydrogen chloride) | chlorination of the aromatic ring | -122 | -117 |
| CC(C)c1cccc(NCS(C)(=O)=O)c1 + ClCl (chlorine) -> CC(C)c1cccc(NCS(=O)(=O)CCl)c1 + Cl (hydrogen chloride) | chlorination of a saturated carbon | -99 | -94 |
| CC(C)c1cccc(NCS(C)(=O)=O)c1 + ClCl (chlorine) -> CC(CCl)c1cccc(NCS(C)(=O)=O)c1 + Cl (hydrogen chloride) | chlorination of a saturated carbon | -123 | -120 |
| CC(C)c1cccc(NCS)c1 + O[N+](=O)[O-] (nitric acid) -> CC(C)c1cccc(NCS)c1[N+](=O)[O-] + O (water) | nitration of the aromatic ring with nitric acid | -115 | -108 |
| CC(C)c1cccc(NCS)c1 + O[N+](=O)[O-] (nitric acid) -> CC(C)c1ccc([N+](=O)[O-])c(NCS)c1 + O (water) | nitration of the aromatic ring with nitric acid | -134 | -129 |
| CC(C)c1cccc(NCS)c1 + ClCl (chlorine) -> CC(C)c1cc(Cl)cc(NCS)c1 + Cl (hydrogen chloride) | chlorination of the aromatic ring | -126 | -124 |
| CC(C)c1cccc(NCS)c1 + ClCl (chlorine) -> CC(C)c1cc(NCS)ccc1Cl + Cl (hydrogen chloride) | chlorination of the aromatic ring | -115 | -112 |
| CC(C)c1cccc(NCS)c1 + ClCl (chlorine) -> CC(CCl)c1cccc(NCS)c1 + Cl (hydrogen chloride) | chlorination of a saturated carbon | -122 | -120 |
| CC(C)c1cccc(NCS)c1 + C (methane) -> CCC (propane) + Cc1cccc(NCS)c1 | exchange of groups with methane | 16 | 5 |
| CC(C)c1cccc(NCS)c1 + ClCl (chlorine) -> CC(C)(Cl)c1cccc(NCS)c1 + Cl (hydrogen chloride) | chlorination of a saturated carbon | -130 | -125 |
| CC(C)c1cccc(NC[N+](=O)[O-])c1 + O[N+](=O)[O-] (nitric acid) -> CC(C)c1cc(NC[N+](=O)[O-])ccc1[N+](=O)[O-] + O (water) | nitration of the aromatic ring with nitric acid | -117 | -109 |
| CC(C)c1cccc(NC[N+](=O)[O-])c1 + ClCl (chlorine) -> CC(C)(Cl)c1cccc(NC[N+](=O)[O-])c1 + Cl (hydrogen chloride) | chlorination of a saturated carbon | -131 | -125 |
| CC(C)c1cccc(NC[N+](=O)[O-])c1 + 3 [H][H] (hydrogen) -> CC(C)c1cccc(NCN)c1 + 2 O (water) | reduction of the nitro group with hydrogen | -433 | -420 |
| CC(C)c1cccc(NC[N+](=O)[O-])c1 + ClCl (chlorine) -> CC(C)c1ccc(Cl)c(NC[N+](=O)[O-])c1 + Cl (hydrogen chloride) | chlorination of the aromatic ring | -126 | -123 |
| CC(C)c1cccc(NC[N+](=O)[O-])c1 + O[N+](=O)[O-] (nitric acid) -> CC(C)c1ccc([N+](=O)[O-])c(NC[N+](=O)[O-])c1 + O (water) | nitration of the aromatic ring with nitric acid | -131 | -123 |
| CC(C)c1cccc(NC[N+](=O)[O-])c1 + C (methane) -> CCC (propane) + Cc1cccc(NC[N+](=O)[O-])c1 | exchange of groups with methane | 17 | 6 |
| CC(C)c1cccc(NC[N+](=O)[O-])c1 + ClCl (chlorine) -> CC(C)c1cccc(NC[N+](=O)[O-])c1Cl + Cl (hydrogen chloride) | chlorination of the aromatic ring | -123 | -119 |
| CC(C)c1cccc(NC[N+](=O)[O-])c1 + ClCl (chlorine) -> CC(C)c1cccc(NC(Cl)[N+](=O)[O-])c1 + Cl (hydrogen chloride) | chlorination of a saturated carbon | -105 | -103 |